Computed bonds broken and formed (isolated molecules, 298.15 K, bond dissociation enthalpies in kcal/mol, machine-learned potential, ±0.5 kcal/mol):

c1onc2c1CCN2 + hydrogen chloride, Cl → ClC1Cc2conc2N1 + hydrogen, [H][H]; broken C-H in c1onc2c1CCN2 92.1, Cl-H in hydrogen chloride, Cl 103.0; formed C-Cl in ClC1Cc2conc2N1 80.0, H-H in hydrogen, [H][H] 104.1; ΔH 195.1 - 184.1 = 11.0 kcal/mol

C=C(C)C1=CCCC1F + hydrogen, [H][H] → FC1C=CCC1 + propene, C=CC; broken C-C in C=C(C)C1=CCCC1F 118.6, H-H in hydrogen, [H][H] 104.1; formed C-H in FC1C=CCC1 115.3, C-H in propene, C=CC 107.6; ΔH 222.7 - 222.9 = -0.2 kcal/mol

CC(=O)NC=CCOO + methane, C → CCC=CNC(C)=O + hydrogen peroxide, OO; broken C-O in CC(=O)NC=CCOO 54.4, C-H in methane, C 104.7; formed C-C in CCC=CNC(C)=O 72.4, O-H in hydrogen peroxide, OO 86.9; ΔH 159.1 - 159.3 = -0.2 kcal/mol

O=CC(=O)C(F)F + ammonia, N → NC(=O)C(=O)C(F)F + hydrogen, [H][H]; broken C-H in O=CC(=O)C(F)F 84.9, N-H in ammonia, N 107.2; formed C-N in NC(=O)C(=O)C(F)F 98.2, H-H in hydrogen, [H][H] 104.1; ΔH 192.1 - 202.3 = -10.2 kcal/mol

CS(=O)(=O)CCCCl + water, O → CS(=O)(=O)O + CCCCl; broken S-C in CS(=O)(=O)CCCCl 72.5, O-H in water, O 118.6; formed S-O in CS(=O)(=O)O 90.4, C-H in CCCCl 101.9; ΔH 191.1 - 192.3 = -1.2 kcal/mol